Tautomers, calculated (gas phase, 298.15 K, ±2 kJ/mol):

tautomer A: tautomer B | ΔH (A to B) (kJ/mol) | ΔG (A to B) (kJ/mol) | B at equilibrium (%)
- CCc1cnc(N=C(C)O)nc1: CCc1cnc(NC(C)=O)nc1 | -32.5 | -33.7 | >99
- C=C(O)N=c1ncc(CC)c[nH]1: CCc1cnc(NC(C)=O)nc1 | -151.7 | -153.8 | >99
- CCc1cnc(=NC(C)=O)[nH]c1: CCc1cnc(NC(C)=O)nc1 | -47.1 | -47.3 | >99
- C=C(O)Nc1ncc(CC)cn1: CCc1cnc(NC(C)=O)nc1 | -73.6 | -75.5 | >99